## Bond strengths, computed (gas phase, 298.15 K, machine-learned potential, ±0.02 eV)

### C1=CC2C(=C1)C=CC2c1ccncc1

bond	radicals formed	bond dissociation enthalpy (eV)
C-C	[CH]1C=CC2=CC=CC12 + [c]1ccncc1	3.630
C-H	[C]1=CC2C(=C1)C=CC2c1ccncc1 + [H]	4.975
C-H	[C]1=CC=C2C=CC(c3ccncc3)C12 + [H]	5.020
C-H	C1=C[C]2C(=C1)C=CC2c1ccncc1 + [H]	3.201
C-H	[C]1=C2C=CC(c3ccncc3)C2C=C1 + [H]	5.010
C-H	[C]1=CC(c2ccncc2)C2C=CC=C12 + [H]	4.972
C-H	[C]1=CC2=CC=CC2C1c1ccncc1 + [H]	4.961
C-H	C1=CC2[C](c3ccncc3)C=CC2=C1 + [H]	3.225
C-H	[c]1cnccc1C1C=CC2=CC=CC21 + [H]	4.916
C-H	[c]1cc(C2C=CC3=CC=CC32)ccn1 + [H]	4.651

### C1=CC2CC=CC2=C1

bond	radicals formed	bond dissociation enthalpy (eV)
C-H	[C]1=CC2CC=CC2=C1 + [H]	4.967
C-H	[C]1=CC=C2C=CCC12 + [H]	4.997
C-H	C1=C[C]2CC=CC2=C1 + [H]	3.149
C-H	[CH]1C=CC2=CC=CC12 + [H]	3.485
C-H	[C]1=CC2=CC=CC2C1 + [H]	4.931
C-H	[C]1=CCC2C=CC=C12 + [H]	4.974
C-H	[C]1=C2C=CCC2C=C1 + [H]	4.999

### C=CC1C=CC2=CC=CC21

bond	radicals formed	bond dissociation enthalpy (eV)
C-C	[CH]=C + [CH]1C=CC2=CC=CC12	3.520
C-H	[CH]=CC1C=CC2=CC=CC21 + [H]	4.836
C-H	C=[C]C1C=CC2=CC=CC21 + [H]	4.686
C-H	C=C[C]1C=CC2=CC=CC12 + [H]	3.126
C-H	C=CC1[C]=CC2=CC=CC21 + [H]	4.951
C-H	C=CC1C=[C]C2=CC=CC21 + [H]	4.961
C-H	C=CC1C=CC2=[C]C=CC21 + [H]	5.000
C-H	C=CC1C=CC2=C[C]=CC21 + [H]	4.968
C-H	C=CC1C=CC2=CC=[C]C21 + [H]	5.016
C-H	C=CC1C=CC2=CC=C[C]21 + [H]	3.185

### C=CCC1C=CC2=CC=CC21

bond	radicals formed	bond dissociation enthalpy (eV)
C-C	[CH]=C + [CH2]C1C=CC2=CC=CC21	4.378
C-C	[CH2]C=C + [CH]1C=CC2=CC=CC12	2.431
C-H	[CH]=CCC1C=CC2=CC=CC21 + [H]	4.821
C-H	C=[C]CC1C=CC2=CC=CC21 + [H]	4.680
C-H	C=C[CH]C1C=CC2=CC=CC21 + [H]	3.709
C-H	C=CC[C]1C=CC2=CC=CC12 + [H]	3.424
C-H	C=CCC1[C]=CC2=CC=CC21 + [H]	4.934
C-H	C=CCC1C=[C]C2=CC=CC21 + [H]	4.959
C-H	C=CCC1C=CC2=[C]C=CC21 + [H]	4.999
C-H	C=CCC1C=CC2=C[C]=CC21 + [H]	4.965
C-H	C=CCC1C=CC2=CC=[C]C21 + [H]	5.007
C-H	C=CCC1C=CC2=CC=C[C]21 + [H]	3.188

### CC#CC1C=CC2=CC=CC21

bond	radicals formed	bond dissociation enthalpy (eV)
C-C	[CH3] + [C]#CC1C=CC2=CC=CC21	5.440
C-C	[C]#CC + [CH]1C=CC2=CC=CC12	4.517
C-H	[CH2]C#CC1C=CC2=CC=CC21 + [H]	3.935
C-H	CC#C[C]1C=CC2=CC=CC12 + [H]	3.191
C-H	CC#CC1[C]=CC2=CC=CC21 + [H]	4.983
C-H	CC#CC1C=[C]C2=CC=CC21 + [H]	4.961
C-H	CC#CC1C=CC2=[C]C=CC21 + [H]	5.004
C-H	CC#CC1C=CC2=C[C]=CC21 + [H]	4.970
C-H	CC#CC1C=CC2=CC=[C]C21 + [H]	5.018
C-H	CC#CC1C=CC2=CC=C[C]21 + [H]	3.243

### CC(=O)C1C=CC2=CC=CC21

bond	radicals formed	bond dissociation enthalpy (eV)
C-C	[CH3] + O=[C]C1C=CC2=CC=CC21	3.688
C-C	C[C]=O + [CH]1C=CC2=CC=CC12	2.781
C-H	[CH2]C(=O)C1C=CC2=CC=CC21 + [H]	4.161
C-H	CC(=O)[C]1C=CC2=CC=CC12 + [H]	3.229
C-H	CC(=O)C1[C]=CC2=CC=CC21 + [H]	4.945
C-H	CC(=O)C1C=[C]C2=CC=CC21 + [H]	4.978
C-H	CC(=O)C1C=CC2=[C]C=CC21 + [H]	5.010
C-H	CC(=O)C1C=CC2=C[C]=CC21 + [H]	4.983
C-H	CC(=O)C1C=CC2=CC=[C]C21 + [H]	5.025
C-H	CC(=O)C1C=CC2=CC=C[C]21 + [H]	3.201